Bonds broken and formed, computed (isolated molecules, 298.15 K, bond dissociation enthalpies in kJ/mol, from a machine-learned potential, ±2 kJ/mol):

COCC1CCCC1=O + CCl (chloromethane) → CC1CCCC1=O + COCCl
Broken: C-C in COCC1CCCC1=O 330, C-Cl in CCl (chloromethane) 350
Formed: C-C in CC1CCCC1=O 342, C-Cl in COCCl 349
ΔH = 680 - 691 = -11 kJ/mol